## Calculated torsional energies of CCc1ccc(N)cc1 (gas phase, the rest relaxed at each angle, atoms numbered as in the SMILES, hydrogens last, ±0.4 kJ/mol)

{"c1_c2_c3_c4_angle_degrees": -150, "relative_energy_kj_per_mol": 4}
{"c1_c2_c3_c4_angle_degrees": -120, "relative_energy_kj_per_mol": 1}
{"c1_c2_c3_c4_angle_degrees": -90, "relative_energy_kj_per_mol": 0}
{"c1_c2_c3_c4_angle_degrees": -60, "relative_energy_kj_per_mol": 1}
{"c1_c2_c3_c4_angle_degrees": -30, "relative_energy_kj_per_mol": 4}
{"c1_c2_c3_c4_angle_degrees": 0, "relative_energy_kj_per_mol": 4}
{"c1_c2_c3_c4_angle_degrees": 30, "relative_energy_kj_per_mol": 4}
{"c1_c2_c3_c4_angle_degrees": 60, "relative_energy_kj_per_mol": 1}
{"c1_c2_c3_c4_angle_degrees": 90, "relative_energy_kj_per_mol": 0}
{"c1_c2_c3_c4_angle_degrees": 120, "relative_energy_kj_per_mol": 1}
{"c1_c2_c3_c4_angle_degrees": 150, "relative_energy_kj_per_mol": 4}
{"c1_c2_c3_c4_angle_degrees": 180, "relative_energy_kj_per_mol": 4}